# Effects of one substituent (calculated, isolated molecules, 298.15 K, ±2 kJ/mol)

## Bond dissociation enthalpy

| substituent | molecule | product | bond dissociation enthalpy (kJ/mol) |
| --- | --- | --- | --- |
| cyano | N#CCNC(=O)c1ccccc1 | N#CCNC(=O)c1[c]cccc1 + [H] | 463.4 |
| methylsulfonyl | CS(=O)(=O)CNC(=O)c1ccccc1 | CS(=O)(=O)CNC(=O)c1[c]cccc1 + [H] | 464.4 |
| carbamoyl | NC(=O)CNC(=O)c1ccccc1 | NC(=O)CNC(=O)c1[c]cccc1 + [H] | 463.6 |
| methylthio | CSCNC(=O)c1ccccc1 | CSCNC(=O)c1[c]cccc1 + [H] | 463.2 |
| fluoro | O=C(NCF)c1ccccc1 | O=C(NCF)c1[c]cccc1 + [H] | 462.6 |
| hydroxymethyl | O=C(NCCO)c1ccccc1 | O=C(NCCO)c1[c]cccc1 + [H] | 462.9 |
| vinyl | C=CCNC(=O)c1ccccc1 | C=CCNC(=O)c1[c]cccc1 + [H] | 463.3 |
| hydroxy | O=C(NCO)c1ccccc1 | O=C(NCO)c1[c]cccc1 + [H] | 465.1 |
| methoxy | COCNC(=O)c1ccccc1 | COCNC(=O)c1[c]cccc1 + [H] | 462.5 |
| methoxycarbonyl | COC(=O)CNC(=O)c1ccccc1 | COC(=O)CNC(=O)c1[c]cccc1 + [H] | 464.9 |
| bromo | O=C(NCBr)c1ccccc1 | O=C(NCBr)c1[c]cccc1 + [H] | 462.5 |
| acetyl | CC(=O)CNC(=O)c1ccccc1 | CC(=O)CNC(=O)c1[c]cccc1 + [H] | 465.0 |
| chloro | O=C(NCCl)c1ccccc1 | O=C(NCCl)c1[c]cccc1 + [H] | 462.5 |
| isopropyl | CC(C)CNC(=O)c1ccccc1 | CC(C)CNC(=O)c1[c]cccc1 + [H] | 462.5 |
| nitro | O=C(NC[N+](=O)[O-])c1ccccc1 | O=C(NC[N+](=O)[O-])c1[c]cccc1 + [H] | 464.5 |
| trifluoromethyl | O=C(NCC(F)(F)F)c1ccccc1 | O=C(NCC(F)(F)F)c1[c]cccc1 + [H] | 463.4 |
| H | CNC(=O)c1ccccc1 | CNC(=O)c1[c]cccc1 + [H] | 462.8 |
| amino | NCNC(=O)c1ccccc1 | NCNC(=O)c1[c]cccc1 + [H] | 463.2 |
| acetamido | CC(=O)NCNC(=O)c1ccccc1 | CC(=O)NCNC(=O)c1[c]cccc1 + [H] | 465.7 |
| aminomethyl | NCCNC(=O)c1ccccc1 | NCCNC(=O)c1[c]cccc1 + [H] | 464.7 |

| substituent | molecule | product | bond dissociation enthalpy (kJ/mol) |
| --- | --- | --- | --- |
| acetyl | CNc1cccc(C(C)=O)c1 | CNc1[c]c(C(C)=O)ccc1 + [H] | 470.6 |
| methyl | CNc1cccc(C)c1 | CNc1[c]c(C)ccc1 + [H] | 470.8 |
| acetamido | CNc1cccc(NC(C)=O)c1 | CNc1[c]c(NC(C)=O)ccc1 + [H] | 472.4 |
| H | CNc1ccccc1 | CNc1[c]cccc1 + [H] | 471.3 |
| dimethylamino | CNc1cccc(N(C)C)c1 | CNc1[c]c(N(C)C)ccc1 + [H] | 465.4 |
| methylthio | CNc1cccc(SC)c1 | CNc1[c]c(SC)ccc1 + [H] | 465.5 |
| carboxy | CNc1cccc(C(=O)O)c1 | CNc1[c]c(C(=O)O)ccc1 + [H] | 477.2 |
| trifluoromethyl | CNc1cccc(C(F)(F)F)c1 | CNc1[c]c(C(F)(F)F)ccc1 + [H] | 477.5 |
| hydroxymethyl | CNc1cccc(CO)c1 | CNc1[c]c(CO)ccc1 + [H] | 474.6 |
| amino | CNc1cccc(N)c1 | CNc1[c]c(N)ccc1 + [H] | 474.5 |
| chloro | CNc1cccc(Cl)c1 | CNc1[c]c(Cl)ccc1 + [H] | 479.1 |
| methylsulfonyl | CNc1cccc(S(C)(=O)=O)c1 | CNc1[c]c(S(C)(=O)=O)ccc1 + [H] | 479.3 |
| carbamoyl | CNc1cccc(C(N)=O)c1 | CNc1[c]c(C(N)=O)ccc1 + [H] | 467.6 |
| isopropyl | CNc1cccc(C(C)C)c1 | CNc1[c]c(C(C)C)ccc1 + [H] | 468.5 |
| acetoxy | CNc1cccc(OC(C)=O)c1 | CNc1[c]c(OC(C)=O)ccc1 + [H] | 473.3 |
| methoxy | CNc1cccc(OC)c1 | CNc1[c]c(OC)ccc1 + [H] | 473.2 |
| fluoro | CNc1cccc(F)c1 | CNc1[c]c(F)ccc1 + [H] | 483.1 |
| methoxycarbonyl | CNc1cccc(C(=O)OC)c1 | CNc1[c]c(C(=O)OC)ccc1 + [H] | 476.5 |
| mercapto | CNc1cccc(S)c1 | CNc1[c]c(S)ccc1 + [H] | 472.6 |
| tert-butyl | CNc1cccc(C(C)(C)C)c1 | CNc1[c]c(C(C)(C)C)ccc1 + [H] | 465.7 |

## Proton affinity

| substituent | molecule | product | proton affinity (kJ/mol) |
| --- | --- | --- | --- |
| amino | NCC(=O)c1cccc(C(F)(F)F)c1 | NCC(=[OH+])c1cccc(C(F)(F)F)c1 | 887.6 |
| mercapto | O=C(CS)c1cccc(C(F)(F)F)c1 | [OH+]=C(CS)c1cccc(C(F)(F)F)c1 | 847.8 |
| methoxycarbonyl | COC(=O)CC(=O)c1cccc(C(F)(F)F)c1 | COC(=O)CC(=[OH+])c1cccc(C(F)(F)F)c1 | 882.3 |
| acetoxy | CC(=O)OCC(=O)c1cccc(C(F)(F)F)c1 | CC(=O)OCC(=[OH+])c1cccc(C(F)(F)F)c1 | 855.8 |
| acetyl | CC(=O)CC(=O)c1cccc(C(F)(F)F)c1 | CC(=O)CC(=[OH+])c1cccc(C(F)(F)F)c1 | 876.0 |
| fluoro | O=C(CF)c1cccc(C(F)(F)F)c1 | [OH+]=C(CF)c1cccc(C(F)(F)F)c1 | 825.4 |
| hydroxymethyl | O=C(CCO)c1cccc(C(F)(F)F)c1 | OCCC(=[OH+])c1cccc(C(F)(F)F)c1 | 830.4 |
| carboxy | O=C(O)CC(=O)c1cccc(C(F)(F)F)c1 | O=C(O)CC(=[OH+])c1cccc(C(F)(F)F)c1 | 868.0 |
| nitro | O=C(C[N+](=O)[O-])c1cccc(C(F)(F)F)c1 | O=[N+]([O-])CC(=[OH+])c1cccc(C(F)(F)F)c1 | 814.7 |
| methoxy | COCC(=O)c1cccc(C(F)(F)F)c1 | COCC(=[OH+])c1cccc(C(F)(F)F)c1 | 867.7 |
| isopropyl | CC(C)CC(=O)c1cccc(C(F)(F)F)c1 | CC(C)CC(=[OH+])c1cccc(C(F)(F)F)c1 | 848.7 |
| ethynyl | C#CCC(=O)c1cccc(C(F)(F)F)c1 | C#CCC(=[OH+])c1cccc(C(F)(F)F)c1 | 845.2 |
| formyl | O=CCC(=O)c1cccc(C(F)(F)F)c1 | O=CCC(=[OH+])c1cccc(C(F)(F)F)c1 | 857.1 |
| methylsulfonyl | CS(=O)(=O)CC(=O)c1cccc(C(F)(F)F)c1 | CS(=O)(=O)CC(=[OH+])c1cccc(C(F)(F)F)c1 | 808.4 |
| methyl | CCC(=O)c1cccc(C(F)(F)F)c1 | CCC(=[OH+])c1cccc(C(F)(F)F)c1 | 840.6 |
| chloro | O=C(CCl)c1cccc(C(F)(F)F)c1 | [OH+]=C(CCl)c1cccc(C(F)(F)F)c1 | 827.7 |
| trifluoromethyl | O=C(CC(F)(F)F)c1cccc(C(F)(F)F)c1 | [OH+]=C(CC(F)(F)F)c1cccc(C(F)(F)F)c1 | 807.4 |
| vinyl | C=CCC(=O)c1cccc(C(F)(F)F)c1 | C=CCC(=[OH+])c1cccc(C(F)(F)F)c1 | 855.4 |
| hydroxy | O=C(CO)c1cccc(C(F)(F)F)c1 | OCC(=[OH+])c1cccc(C(F)(F)F)c1 | 842.5 |
| cyano | N#CCC(=O)c1cccc(C(F)(F)F)c1 | N#CCC(=[OH+])c1cccc(C(F)(F)F)c1 | 800.1 |